Electron affinities of radicals, computed (gas phase, 298.15 K, from a machine-learned potential, ±2 kJ/mol)

| radical | anion | electron affinity (kJ/mol) |
| --- | --- | --- |
| [O]CN=CCc1ccccc1 | [O-]CN=CCc1ccccc1 | 226.8 |